**Heats of reaction, calculated (isolated molecules, 298.15 K, ±1.8 to 4 kJ/mol)**

reaction	type	reaction enthalpy (kJ/mol)	Gibbs energy of reaction (kJ/mol)
O=C(C[SiH3])OC(=O)CCc1ccccc1 + chlorine, ClCl = O=C(C[SiH3])OC(=O)CCc1ccc(Cl)cc1 + hydrogen chloride, Cl	chlorination of the aromatic ring	-115.7	-112.1
CCC(=O)c1cccc(C(N)=O)c1 + water, O = CCC(=O)c1cccc(C(=O)O)c1 + ammonia, N	hydrolysis of the C(=O)-N bond	0.6	1.2
Oc1cccc(NCS)c1 + chlorine, ClCl = Oc1cccc(NCS)c1Cl + hydrogen chloride, Cl	chlorination of the aromatic ring	-129.7	-126.3
C1=C(c2ccco2)C1 + chlorine, ClCl = Clc1ccc(C2=CC2)o1 + hydrogen chloride, Cl	chlorination of the aromatic ring	-111.0	-109.3
C=C(O)C[SiH3] + hydrogen chloride, Cl = CC(O)(Cl)C[SiH3]	addition of hydrogen chloride to the C=C bond	-64.3	-18.0
CCC(C)OC(C)=O + methane, C = ethane, CC + CCCOC(C)=O	exchange of groups with methane	27.9	23.1
NS(=O)(=O)c1cc[nH]c1 + nitric acid, O[N+](=O)[O-] = NS(=O)(=O)c1c[nH]c([N+](=O)[O-])c1 + water, O	nitration of the aromatic ring with nitric acid	-119.0	-112.3
O=NCCS + methane, C = CCN=O + methanethiol, CS	exchange of groups with methane	8.2	1.5
O=C(O)CC1C=CC1 + hydrogen bromide, Br = O=C(O)CC1CC(Br)C1	addition of hydrogen bromide to the C=C bond	-93.3	-47.9
CC(=O)C1CC(C(C)C)OC1=O + water, O = CC(C)C1CC(C(C)(O)O)C(=O)O1	hydration of the carbonyl group	-35.1	16.9
O=[N+]([O-])c1nc(C2CC2)c[nH]1 + chlorine, ClCl = O=[N+]([O-])c1nc(C2(Cl)CC2)c[nH]1 + hydrogen chloride, Cl	chlorination of a saturated carbon	-128.7	-124.8
CC(C)c1cccc(C(=O)NCC(C)(C)C)c1 + chlorine, ClCl = CC(C)c1cccc(C(=O)NCC(C)(C)CCl)c1 + hydrogen chloride, Cl	chlorination of a saturated carbon	-124.1	-119.4